# Geometry of O=C([SiH3])CC(=O)C1CC1, C6H10O2Si (computed, gas phase, Å, at the energy minimum)

19
O=C([SiH3])CC(=O)C1CC1
Si -0.7342 -0.5816 -2.9458
H 2.1605 0.2168 -0.4136
O -0.9017 -0.5814 -0.1182
H -1.6423 0.5156 -2.5685
H 1.2408 1.0087 1.7986
H 0.4116 -0.5407 3.5821
C 0.1006 0.0288 0.2086
H -1.8354 0.7494 1.8843
H -0.7964 1.6217 3.1207
C 0.3311 0.4617 1.6030
O 1.9568 -0.9061 -2.6348
C -0.1879 -0.4617 2.6892
C 0.9872 -0.3904 -2.1103
H -1.3000 -1.8968 -2.6159
C -0.8990 0.8107 2.4174
H -0.4619 -0.5124 -4.3949
H -0.6494 -1.3710 2.3356
H 1.0615 1.4495 -1.0262
C 1.1580 0.3792 -0.8112

Rotational constants (GHz): 3.008, 0.730, 0.637